**Tautomeric equilibria, calculated (gas phase, 298.15 K, from a machine-learned potential, ±0.4 kcal/mol)**

tautomer A: tautomer B; ΔH (A to B) (kcal/mol); ΔG (A to B) (kcal/mol)
ON=Cc1cc[nH]c1: ONC=C1C=CN=C1; 25.4; 25.0
ON=Cc1cc[nH]c1: O=NCc1cc[nH]c1; 19.0; 18.0
ON=Cc1cc[nH]n1: O=NCc1cc[nH]n1; 18.1; 17.4
ON=Cc1cc[nH]n1: ON=C=C1C=CNN1; 54.9; 54.0
ON=Cc1cc[nH]n1: O=NCc1ccn[nH]1; 19.4; 18.7
ON=Cc1cc[nH]n1: ON=Cc1ccn[nH]1; -1.2; -0.8
ON=Cc1ccc[nH]1: O=NCc1ccc[nH]1; 21.3; 20.2
ON=Cc1ccc[nH]1: ONC=C1C=CC=N1; 15.2; 15.5